**Enthalpies of homolysis, computed (gas phase, 298.15 K, ±0.5 kcal/mol)**

CP(C)c1cc[nH]c1

bond	radicals formed	enthalpy of homolysis (kcal/mol)
C-P	methyl radical, [CH3] + C[P]c1cc[nH]c1	70.4
C-P	C[P]C + [c]1cc[nH]c1	93.8
C-H	[CH2]P(C)c1cc[nH]c1 + hydrogen atom, [H]	97.3
C-H	CP(C)c1[c]c[nH]c1 + hydrogen atom, [H]	118.9
C-H	CP(C)c1c[c][nH]c1 + hydrogen atom, [H]	118.9
N-H	CP(C)C1=C[N]C=C1 + hydrogen atom, [H]	94.3
C-H	CP(C)c1[c][nH]cc1 + hydrogen atom, [H]	120.0

CP(C)c1cccnn1

bond	radicals formed	enthalpy of homolysis (kcal/mol)
C-P	methyl radical, [CH3] + C[P]c1cccnn1	71.1
C-P	C[P]C + [c]1cccnn1	82.1
C-H	[CH2]P(C)c1cccnn1 + hydrogen atom, [H]	98.0
C-H	CP(C)c1[c]ccnn1 + hydrogen atom, [H]	110.4
C-H	CP(C)c1c[c]cnn1 + hydrogen atom, [H]	111.0
C-H	CP(C)c1cc[c]nn1 + hydrogen atom, [H]	108.8